Reaction energies (computed, gas phase, 298.15 K, ±3 kJ/mol)

| reaction | ΔH (kJ/mol) |
| --- | --- |
| COc1ccc2c(F)c[nH]c2c1 + ClCl → Fc1c[nH]c2cc(OCCl)ccc12 + Cl | -127 |
| COc1ccc2c(F)c[nH]c2c1 + O[N+](=O)[O-] → COc1cc2[nH]cc(F)c2cc1[N+](=O)[O-] + O | -104 |
| COc1ccc2c(F)c[nH]c2c1 + ClCl → COc1ccc2c(F)c(Cl)[nH]c2c1 + Cl | -109 |
| COc1ccc2c(F)c[nH]c2c1 + O[N+](=O)[O-] → COc1cc([N+](=O)[O-])c2c(F)c[nH]c2c1 + O | -110 |
| COc1ccc2c(F)c[nH]c2c1 + ClCl → COc1cc(Cl)c2c(F)c[nH]c2c1 + Cl | -117 |